**Calculated conformers (isolated molecules, atoms numbered as in the SMILES, hydrogens last, ±0.004 eV)**

**C[P@@](CNCS(C)(=O)=O)c1noc(Br)n1**

conformer: shape | ΔE (eV)
1: C1-P2-C3-N4 -90°; P2-C3-N4-C5 -69°; C3-N4-C5-S6 -64°; N4-C5-S6-C7 94°; C1-P2-C10-N11 18° | 0.000
2: C1-P2-C3-N4 49°; P2-C3-N4-C5 154°; C3-N4-C5-S6 69°; N4-C5-S6-C7 166°; C1-P2-C10-N11 28° | 0.013
3: C1-P2-C3-N4 -82°; P2-C3-N4-C5 170°; C3-N4-C5-S6 -88°; N4-C5-S6-C7 -62°; C1-P2-C10-N11 22° | 0.024
4: C1-P2-C3-N4 -80°; P2-C3-N4-C5 -179°; C3-N4-C5-S6 180°; N4-C5-S6-C7 66°; C1-P2-C10-N11 20° | 0.037
5: C1-P2-C3-N4 -77°; P2-C3-N4-C5 177°; C3-N4-C5-S6 180°; N4-C5-S6-C7 65°; C1-P2-C10-N11 -123° | 0.043

**C[P@@](CNN)[C@@H]1CNC[C@@H]1C(N)=O**

1: C1-P2-C3-N4 -78°; P2-C3-N4-N5 -177°; C3-N4-N5-H20 32°; C1-P2-C6-C7 69°; C9-C10-C11-N12 -37°; hydrogen bond N12-H···N8 2.05 Å | 0.000
2: C1-P2-C3-N4 -78°; P2-C3-N4-N5 -78°; C3-N4-N5-H20 52°; C1-P2-C6-C7 -172°; C9-C10-C11-N12 -33°; hydrogen bond N12-H···N8 2.07 Å | 0.049
3: C1-P2-C3-N4 -83°; P2-C3-N4-N5 -175°; C3-N4-N5-H20 -85°; C1-P2-C6-C7 -70°; C9-C10-C11-N12 131° | 0.073
4: C1-P2-C3-N4 -172°; P2-C3-N4-N5 172°; C3-N4-N5-H20 -155°; C1-P2-C6-C7 -70°; C9-C10-C11-N12 151°; hydrogen bond N4-H···O13 2.07 Å | 0.085
5: C1-P2-C3-N4 -77°; P2-C3-N4-N5 -79°; C3-N4-N5-H20 50°; C1-P2-C6-C7 69°; C9-C10-C11-N12 -37°; hydrogen bond N12-H···N8 2.04 Å | 0.108

**C[P@@](CNN)[C@H]1CNC[C@@H]1C(N)=O**

1: C1-P2-C3-N4 -80°; P2-C3-N4-N5 -174°; C3-N4-N5-H20 -85°; C1-P2-C6-C7 66°; C9-C10-C11-N12 -37°; hydrogen bond N12-H···N8 2.21 Å | 0.000
2: C1-P2-C3-N4 178°; P2-C3-N4-N5 69°; C3-N4-N5-H20 -40°; C1-P2-C6-C7 63°; C9-C10-C11-N12 157° | 0.003
3: C1-P2-C3-N4 47°; P2-C3-N4-N5 -179°; C3-N4-N5-H20 -88°; C1-P2-C6-C7 75°; C9-C10-C11-N12 64°; hydrogen bond N4-H···O13 2.12 Å | 0.043
4: C1-P2-C3-N4 47°; P2-C3-N4-N5 177°; C3-N4-N5-H20 155°; C1-P2-C6-C7 69°; C9-C10-C11-N12 95°; hydrogen bond N4-H···O13 2.17 Å | 0.068
5: C1-P2-C3-N4 -169°; P2-C3-N4-N5 -151°; C3-N4-N5-H20 34°; C1-P2-C6-C7 68°; C9-C10-C11-N12 86° | 0.098

**C[P@@](CNN)N1CCCCNC1**

1: C1-P2-C3-N4 174°; P2-C3-N4-N5 62°; C3-N4-N5-H19 -30°; C1-P2-N6-C7 -51° | 0.000
2: C1-P2-C3-N4 178°; P2-C3-N4-N5 65°; C3-N4-N5-H19 -32°; C1-P2-N6-C7 115° | 0.030
3: C1-P2-C3-N4 -78°; P2-C3-N4-N5 -175°; C3-N4-N5-H19 -85°; C1-P2-N6-C7 -47° | 0.100
4: C1-P2-C3-N4 -177°; P2-C3-N4-N5 176°; C3-N4-N5-H19 -82°; C1-P2-N6-C7 -55° | 0.107
5: C1-P2-C3-N4 54°; P2-C3-N4-N5 166°; C3-N4-N5-H19 -31°; C1-P2-N6-C7 -165° | 0.182